Computed proton affinities (gas phase, 298.15 K, ±0.5 kcal/mol)

C#CCC=CCC(C)=O

ion formed: atom, proton affinity (kcal/mol)
C#CCC=CCC(C)=[OH+]: O, 206.3

C#CCC=CCN(C)C

C#CCC=CC[NH+](C)C: N, 233.8

C#CCC=CCP(C)(C)=O

C#CCC=CCP(C)(C)=[OH+]: O, 225.0

C#CCC=CCS(C)(=O)=O

C#CCC=CCS(C)(=O)=[OH+]: O, 201.0